Calculated tautomeric equilibria (isolated molecules, 298.15 K, machine-learned potential, ±0.4 kcal/mol)

tautomer A: tautomer B; ΔH (A to B) (kcal/mol); ΔG (A to B) (kcal/mol)
CC(=O)OOC(=O)CF: C=C(O)OOC(=O)CF; 23.3; 24.3
CC(=O)OOC(=O)CF: CC(=O)OOC(O)=CF; 20.0; 20.3